# Acidities, computed (gas phase, 298.15 K, ±2 kJ/mol)

## CS(=O)(=O)CNCCN

{"ion_formed": "[CH2-]S(=O)(=O)CNCCN", "atom": "C", "deprotonation_enthalpy_kj_per_mol": 1513}
{"ion_formed": "CS(=O)(=O)[CH-]NCCN", "atom": "C", "deprotonation_enthalpy_kj_per_mol": 1537}
{"ion_formed": "CS(=O)(=O)CNCC[NH-]", "atom": "N", "deprotonation_enthalpy_kj_per_mol": 1591}

## O=C(O)c1nccnn1

{"ion_formed": "O=C([O-])c1nccnn1", "atom": "O", "deprotonation_enthalpy_kj_per_mol": 1400}

## CSCC(=O)C(=O)CN(C)C

{"ion_formed": "CS[CH-]C(=O)C(=O)CN(C)C", "atom": "C", "deprotonation_enthalpy_kj_per_mol": 1443}
{"ion_formed": "CSCC(=O)C(=O)[CH-]N(C)C", "atom": "C", "deprotonation_enthalpy_kj_per_mol": 1459}